Distorted molecules: computed positions (Å) and forces (eV/Å, ±0.009); atoms in the order of the SMILES, hydrogens last

O=C(O)[C@H](O)/C=C/CCl

Energy above the relaxed shape: 4.92 eV

O1: at (-0.92, -2.76, -0.93); force (2.29, 3.69, 0.55)
C2: at (-0.04, -1.94, -0.52); force (0.42, -8.08, -1.48)
O3: at (1.33, -2.25, -0.77); force (-1.84, 2.97, 1.67)
C4: at (-0.18, -1.10, 0.64); force (-0.52, 1.70, 3.66)
O5: at (-1.81, -1.04, 0.97); force (4.15, -0.57, -1.97)
C6: at (0.51, 0.31, 0.21); force (-10.41, -4.00, 3.59)
C7: at (-0.42, 1.27, 0.30); force (6.49, -0.18, -2.37)
C8: at (0.19, 2.46, -0.16); force (0.58, 5.76, 3.93)
Cl9: at (1.94, 2.75, -0.44); force (-0.40, -0.67, 0.39)
H10: at (1.52, -2.88, -1.44); force (-0.69, -0.97, -1.07)
H11: at (0.38, -1.59, 1.74); force (-1.70, 1.29, -3.66)
H12: at (-2.05, -1.66, 0.23); force (-0.11, 0.64, 1.03)
H13: at (1.46, 0.32, 0.15); force (5.93, 0.46, -0.68)
H14: at (-1.42, 1.34, 0.35); force (-3.55, -0.84, 0.71)
H15: at (-0.20, 3.03, -0.88); force (-1.97, 0.74, -4.35)
H16: at (-0.18, 3.40, 0.51); force (1.34, -1.96, 0.04)

COC(=O)[C@H](C=O)/C=C\[S@@](C)=O

Energy above the relaxed shape: 0.48 eV

C1: at (2.63, -3.15, -0.39); force (0.60, -1.52, -1.64)
O2: at (1.48, -2.34, -0.57); force (-0.12, -0.11, -0.32)
C3: at (1.47, -1.28, 0.21); force (-1.07, 0.86, -0.17)
O4: at (2.29, -1.02, 1.04); force (1.34, 0.02, 1.07)
C5: at (0.32, -0.36, -0.09); force (-0.18, -0.30, 0.29)
C6: at (0.64, 0.41, -1.35); force (-4.49, 0.41, 0.99)
O7: at (1.69, 0.44, -1.86); force (3.82, 0.19, -1.87)
C8: at (0.07, 0.61, 1.03); force (-1.98, -0.70, -1.22)
C9: at (-1.10, 1.20, 1.31); force (-0.16, -0.03, 0.14)
S10: at (-2.71, 0.98, 0.50); force (1.48, -0.82, 0.98)
C11: at (-2.94, 2.70, 0.22); force (-0.95, 0.20, -3.14)
O12: at (-2.44, 0.29, -0.77); force (-0.33, 0.08, -0.46)
H13: at (2.44, -4.03, -1.09); force (0.53, 1.19, 0.80)
H14: at (3.57, -2.60, -0.68); force (-1.14, -0.66, 0.53)
H15: at (2.66, -3.56, 0.61); force (0.29, 0.28, 0.16)
H16: at (-0.56, -0.96, -0.32); force (-0.20, 0.07, -0.05)
H17: at (-0.27, 0.95, -1.76); force (0.72, -0.27, 0.28)
H18: at (0.90, 0.79, 1.63); force (1.26, 0.45, 0.94)
H19: at (-1.15, 1.86, 2.17); force (-0.06, 0.10, 0.10)
H20: at (-3.93, 2.74, -0.35); force (1.22, 0.18, 0.92)
H21: at (-2.15, 3.08, -0.46); force (-0.44, -0.26, 0.54)
H22: at (-2.98, 3.24, 1.12); force (-0.16, 0.63, 1.15)